Conformers, computed (isolated molecules, atoms numbered as in the SMILES, hydrogens last, machine-learned potential, ±0.4 kJ/mol)

CCOCN(C)[C@@](N)(Br)c1nn[nH]n1:

conformer,shape,ΔE (kJ/mol)
1,C1-C2-O3-C4 74°; C2-O3-C4-N5 69°; O3-C4-N5-C6 77°; C4-N5-C7-N8 179°; N5-C7-N8-H25 169°,0.00
2,C1-C2-O3-C4 174°; C2-O3-C4-N5 -165°; O3-C4-N5-C6 -71°; C4-N5-C7-N8 50°; N5-C7-N8-H25 -169°,1.87
3,C1-C2-O3-C4 103°; C2-O3-C4-N5 -70°; O3-C4-N5-C6 -72°; C4-N5-C7-N8 -55°; N5-C7-N8-H25 -75°,2.28
4,C1-C2-O3-C4 -176°; C2-O3-C4-N5 169°; O3-C4-N5-C6 137°; C4-N5-C7-N8 167°; N5-C7-N8-H25 -70°,3.05
5,C1-C2-O3-C4 105°; C2-O3-C4-N5 -69°; O3-C4-N5-C6 139°; C4-N5-C7-N8 169°; N5-C7-N8-H25 168°,4.05

O=C(CCCl)/N=C/C(F)F:

conformer,shape,ΔE (kJ/mol)
1,O1-C2-C3-C4 138°; C2-C3-C4-Cl5 -59°; O1-C2-N6-C7 -62°; N6-C7-C8-F9 -128°,0.00
2,O1-C2-C3-C4 31°; C2-C3-C4-Cl5 69°; O1-C2-N6-C7 -61°; N6-C7-C8-F9 118°,0.31
3,O1-C2-C3-C4 -4°; C2-C3-C4-Cl5 -179°; O1-C2-N6-C7 55°; N6-C7-C8-F9 -117°,1.31
4,O1-C2-C3-C4 -100°; C2-C3-C4-Cl5 180°; O1-C2-N6-C7 -52°; N6-C7-C8-F9 -126°,6.65
5,O1-C2-C3-C4 1°; C2-C3-C4-Cl5 180°; O1-C2-N6-C7 0°; N6-C7-C8-F9 121°,6.87

O=C(CCCl)/N=C\C(F)F:

conformer,shape,ΔE (kJ/mol)
1,O1-C2-C3-C4 -38°; C2-C3-C4-Cl5 -67°; O1-C2-N6-C7 70°; N6-C7-C8-F9 -125°,0.00
2,O1-C2-C3-C4 -144°; C2-C3-C4-Cl5 60°; O1-C2-N6-C7 61°; N6-C7-C8-F9 130°,1.13
3,O1-C2-C3-C4 -7°; C2-C3-C4-Cl5 179°; O1-C2-N6-C7 70°; N6-C7-C8-F9 44°,1.64
4,O1-C2-C3-C4 20°; C2-C3-C4-Cl5 73°; O1-C2-N6-C7 69°; N6-C7-C8-F9 47°,4.15

Nc1ccc([C@@H]2N[C@@H]2C(F)F)cc1:

conformer,shape,ΔE (kJ/mol)
1,H14-N1-C2-C3 27°; C4-C5-C6-N7 168°; N7-C8-C9-F10 85°,0.00
2,H14-N1-C2-C3 27°; C4-C5-C6-N7 142°; N7-C8-C9-F10 78°,9.20
3,H14-N1-C2-C3 -156°; C4-C5-C6-N7 148°; N7-C8-C9-F10 -19°,15.51
4,H14-N1-C2-C3 -28°; C4-C5-C6-N7 166°; N7-C8-C9-F10 -162°,15.98

Nc1ccc([C@@H]2N[C@H]2C(F)F)cc1:

conformer,shape,ΔE (kJ/mol)
1,H14-N1-C2-C3 -27°; C4-C5-C6-N7 -170°; N7-C8-C9-F10 36°,0.00
2,H14-N1-C2-C3 158°; C4-C5-C6-N7 -59°; N7-C8-C9-F10 -88°,1.45
3,H14-N1-C2-C3 -157°; C4-C5-C6-N7 -59°; N7-C8-C9-F10 42°,10.65

C=C(NC(C)(C)C)c1cc(F)sn1:

conformer,shape,ΔE (kJ/mol)
1,C1-C2-N3-C4 17°; C2-N3-C4-C5 53°; C1-C2-C8-C9 12°; hydrogen bond N3-H···N13 2.11 Å,0.00
2,C1-C2-N3-C4 105°; C2-N3-C4-C5 -60°; C1-C2-C8-C9 141°,13.41
3,C1-C2-N3-C4 109°; C2-N3-C4-C5 -53°; C1-C2-C8-C9 137°,13.70
4,C1-C2-N3-C4 10°; C2-N3-C4-C5 175°; C1-C2-C8-C9 146°,14.65